Electron affinities of radicals (calculated, gas phase, 298.15 K, ±0.4 to 0.8 kcal/mol)

radical: anion | electron affinity (kcal/mol)
N#CC1=C[N]C([N+](=O)[O-])=N1: N#Cc1c[n-]c([N+](=O)[O-])n1 | 105.7
C#Cc1ccc2c(c1)[N]C=C2F: C#Cc1ccc2c(F)c[n-]c2c1 | 62.0
COc1ccc2cc(C[O])oc2c1: COc1ccc2cc(C[O-])oc2c1 | 53.7
[CH2]C(=O)NCC(=O)NCN: [CH2-]C(=O)NCC(=O)NCN | 49.9
CC(=O)[N]CC(=O)NCN: CC(=O)[N-]CC(=O)NCN | 77.1
CC(=O)N[CH]C(=O)NCN: CC(=O)N[CH-]C(=O)NCN | 38.6
CC(=O)NCC(=O)[N]CN: CC(=O)NCC(=O)[N-]CN | 75.7
[CH2]C(=O)OC(C=C)c1cccs1: C=CC(OC([CH2-])=O)c1cccs1 | 46.4
CN(C)[C]1CC(C(C)(C)C)CCC1=O: CN(C)[C-]1CC(C(C)(C)C)CCC1=O | 30.4
CN(C)C1CC(C(C)(C)C)C[CH]C1=O: CN(C)C1CC(C(C)(C)C)C[CH-]C1=O | 41.8
[C]#CO: [C-]#CO | 59.4
C#C[O]: C#C[O-] | 53.7
O=C([N]c1ncsn1)c1cccc(SC23CCCC2COC3)c1: O=C([N-]c1ncsn1)c1cccc(SC23CCCC2COC3)c1 | 77.2
COc1cc(OCc2cccc3cncc(OC)c23)ccc1[N]O: COc1cc(OCc2cccc3cncc(OC)c23)ccc1[N-]O | 29.2
COc1cc(OCc2cccc3cncc(OC)c23)ccc1N[O]: COc1cc(OCc2cccc3cncc(OC)c23)ccc1N[O-] | 21.0
CC(=O)c1ccc(C(F)(F)F)cc1[O]: CC(=O)c1ccc(C(F)(F)F)cc1[O-] | 76.5